Conformers (calculated, gas phase, atoms numbered as in the SMILES, hydrogens last, machine-learned potential, ±0.1 kcal/mol)

COC(=O)[C@@H]1OC[C@H](N(C)C)[C@H]1NC(=O)c1cc(C)ns1:

{"conformer": "1", "shape": "C1-O2-C3-O4 -5°; O2-C3-C5-O6 -11°; C7-C8-N9-C10 70°; C8-C12-N13-C14 -83°; C12-N13-C14-O15 -4°", "energy_above_the_lowest_kcal_per_mol": 0.00}
{"conformer": "2", "shape": "C1-O2-C3-O4 -5°; O2-C3-C5-O6 -11°; C7-C8-N9-C10 71°; C8-C12-N13-C14 -83°; C12-N13-C14-O15 -6°", "energy_above_the_lowest_kcal_per_mol": 0.05}
{"conformer": "3", "shape": "C1-O2-C3-O4 2°; O2-C3-C5-O6 -169°; C7-C8-N9-C10 180°; C8-C12-N13-C14 -121°; C12-N13-C14-O15 1°", "energy_above_the_lowest_kcal_per_mol": 0.43}
{"conformer": "4", "shape": "C1-O2-C3-O4 -1°; O2-C3-C5-O6 42°; C7-C8-N9-C10 -176°; C8-C12-N13-C14 -124°; C12-N13-C14-O15 3°", "energy_above_the_lowest_kcal_per_mol": 1.40}

C#C[C@@H]1CC[C@@H]1OC:

{"conformer": "1", "shape": "C5-C6-O7-C8 -176°", "energy_above_the_lowest_kcal_per_mol": 0.00}
{"conformer": "2", "shape": "C5-C6-O7-C8 173°", "energy_above_the_lowest_kcal_per_mol": 1.29}
{"conformer": "3", "shape": "C5-C6-O7-C8 72°", "energy_above_the_lowest_kcal_per_mol": 1.38}
{"conformer": "4", "shape": "C5-C6-O7-C8 82°", "energy_above_the_lowest_kcal_per_mol": 2.15}
{"conformer": "5", "shape": "C5-C6-O7-C8 -28°", "energy_above_the_lowest_kcal_per_mol": 3.05}

C=C[C@@H](C#N)C[C@H](C=C)OC(C)=O:

{"conformer": "1", "shape": "C1-C2-C3-C4 126°; C2-C3-C6-C7 62°; C3-C6-C7-C8 179°; C6-C7-C8-C9 127°; C6-C7-O10-C11 -153°", "energy_above_the_lowest_kcal_per_mol": 0.00}
{"conformer": "2", "shape": "C1-C2-C3-C4 -4°; C2-C3-C6-C7 176°; C3-C6-C7-C8 -63°; C6-C7-C8-C9 122°; C6-C7-O10-C11 -155°", "energy_above_the_lowest_kcal_per_mol": 0.11}
{"conformer": "3", "shape": "C1-C2-C3-C4 -4°; C2-C3-C6-C7 179°; C3-C6-C7-C8 -60°; C6-C7-C8-C9 112°; C6-C7-O10-C11 -83°", "energy_above_the_lowest_kcal_per_mol": 0.22}
{"conformer": "4", "shape": "C1-C2-C3-C4 121°; C2-C3-C6-C7 163°; C3-C6-C7-C8 180°; C6-C7-C8-C9 113°; C6-C7-O10-C11 -99°", "energy_above_the_lowest_kcal_per_mol": 0.24}
{"conformer": "5", "shape": "C1-C2-C3-C4 123°; C2-C3-C6-C7 -177°; C3-C6-C7-C8 -59°; C6-C7-C8-C9 112°; C6-C7-O10-C11 -82°", "energy_above_the_lowest_kcal_per_mol": 0.73}

CC(=O)Nc1cc(/N=N/c2ccccc2)nnn1:

{"conformer": "1", "shape": "C1-C2-N4-C5 -179°; C2-N4-C5-C6 1°; C6-C7-N8-N9 -25°; N8-N9-C10-C11 1°", "energy_above_the_lowest_kcal_per_mol": 0.00}
{"conformer": "2", "shape": "C1-C2-N4-C5 178°; C2-N4-C5-C6 -1°; C6-C7-N8-N9 8°; N8-N9-C10-C11 177°", "energy_above_the_lowest_kcal_per_mol": 0.11}
{"conformer": "3", "shape": "C1-C2-N4-C5 -180°; C2-N4-C5-C6 -1°; C6-C7-N8-N9 -29°; N8-N9-C10-C11 0°", "energy_above_the_lowest_kcal_per_mol": 0.14}
{"conformer": "4", "shape": "C1-C2-N4-C5 1°; C2-N4-C5-C6 -1°; C6-C7-N8-N9 11°; N8-N9-C10-C11 178°", "energy_above_the_lowest_kcal_per_mol": 4.64}